Computed reaction energies (isolated molecules, 298.15 K, from a machine-learned potential, ±0.03 eV):

| reaction | type | ΔH (eV) |
| --- | --- | --- |
| CCCCCCC(C)C + chlorine (ClCl) → CCCCCC(Cl)C(C)C + hydrogen chloride (Cl) | chlorination of a saturated carbon | -1.387 |
| CCCCCCC(C)C + methane (C) → isobutane (CC(C)C) + hexane (CCCCCC) | exchange of groups with methane | 0.071 |
| CCCCCCC(C)C + methane (C) → propane (CCC) + CCCCCCC | exchange of groups with methane | 0.150 |
| CCCCCCC(C)C + chlorine (ClCl) → CC(C)CCCCC(C)Cl + hydrogen chloride (Cl) | chlorination of a saturated carbon | -1.422 |
| CCCCCCC1CC1 + methane (C) → propane (CCC) + CCCCC1CC1 | exchange of groups with methane | 0.095 |
| CCCCCCC1CC1 + hydrogen ([H][H]) → CCCCCCCCC | opening of the three-membered ring with hydrogen | -1.559 |
| CCCCCCC1CC1 + chlorine (ClCl) → CCCC(Cl)CCC1CC1 + hydrogen chloride (Cl) | chlorination of a saturated carbon | -1.442 |
| CCCCCCC1CC1 + chlorine (ClCl) → CCCCCCC1(Cl)CC1 + hydrogen chloride (Cl) | chlorination of a saturated carbon | -1.331 |
| CCCCCCC1CC1 + hydrogen ([H][H]) → CCCCCCC(C)C | opening of the three-membered ring with hydrogen | -1.617 |
| CCCCCCC1CC1 + methane (C) → methylcyclopropane (CC1CC1) + hexane (CCCCCC) | exchange of groups with methane | 0.106 |